Geometry and vibrations (computed, isolated molecules, Å, at the energy minimum)

NC(=O)[C@H]1C[C@@H](C(=O)O)OC1=O, C6H7NO5:

Frequencies (harmonic, cm-1): 37, 50, 53, 100, 168, 240, 278, 293, 362, 426, 427, 485, 561, 590, 604, 617, 649, 666, 703, 746, 770, 841, 883, 986, 1006, 1038, 1103, 1111, 1148, 1170, 1196, 1224, 1247, 1298, 1311, 1348, 1356, 1395, 1435, 1505, 1632, 1771, 1836, 1851, 3045, 3078, 3090, 3165, 3546, 3700, 3771
Zero-point energy: 88.5 kcal/mol
Entropy at 298.15 K (vibrations below 60 cm^-1 counted as 60): 436.1 J/(mol K)
Rotational constants (GHz): 1.764, 0.604, 0.500

19
NC(=O)[C@H]1C[C@@H](C(=O)O)OC1=O
C 2.1309 -0.3831 0.4769
C 0.0115 -1.3816 -0.6047
H -3.1395 2.8879 -0.4417
O -2.7894 2.1586 0.0860
H -0.3326 1.0166 1.6534
H -2.2209 -0.1719 0.7465
O -2.1061 1.4935 -1.9525
C -0.1951 0.6425 0.6452
N 2.8548 -1.4116 -0.0131
O 2.6028 0.6576 0.8895
O 0.4613 -2.3180 -1.2026
H 2.3844 -2.1352 -0.5344
H 3.8379 -1.2569 -0.1464
H 0.4649 -1.2644 1.4428
O -1.1942 -0.8544 -0.8965
H 0.2839 1.4207 0.0530
C -1.5172 0.2044 0.0038
C 0.6277 -0.6317 0.5649
C -2.1650 1.3270 -0.7699

NC(=O)[C@H]1C[C@H](C(N)=O)OC1=O, C6H8N2O4:

Frequencies (harmonic, cm-1): 44, 55, 56, 88, 184, 242, 293, 346, 357, 402, 423, 471, 491, 519, 576, 584, 609, 638, 676, 703, 735, 782, 839, 864, 964, 998, 1034, 1064, 1094, 1110, 1145, 1189, 1203, 1249, 1290, 1302, 1342, 1367, 1388, 1409, 1508, 1616, 1635, 1775, 1777, 1831, 3047, 3101, 3123, 3169, 3554, 3601, 3700, 3740
Zero-point energy: 96.2 kcal/mol
Entropy at 298.15 K (vibrations below 60 cm^-1 counted as 60): 438.9 J/(mol K)
Rotational constants (GHz): 1.753, 0.652, 0.529

20
NC(=O)[C@H]1C[C@H](C(N)=O)OC1=O
C 0.1790 1.4146 1.9489
H -1.2192 -2.2459 -1.8468
C -1.1085 -0.0816 -0.5765
H 1.5866 0.8387 -1.1240
C 0.6934 -1.5749 -1.6240
O -2.1203 -0.5838 -0.9786
C 0.2219 1.4960 0.4253
H 0.2125 -1.3678 0.4317
N -1.0445 1.2319 2.4926
H -1.1237 1.2482 3.4929
H 0.4638 2.5210 0.1569
H 2.0058 0.2658 0.4918
H -0.0358 -2.9522 -2.9024
O 1.8245 -1.5161 -2.0594
O -1.0702 1.1998 -0.1434
O 1.2069 1.5093 2.5882
C 1.1824 0.4779 -0.1812
N -0.2547 -2.4288 -2.0737
H -1.8683 1.2561 1.9216
C 0.2683 -0.7084 -0.4398

NC(=O)[C@H]1C[C@@H](C(N)=O)OC1=O, C6H8N2O4:

Frequencies (harmonic, cm-1): 40, 52, 63, 104, 169, 242, 279, 301, 328, 385, 424, 436, 481, 521, 585, 599, 618, 625, 664, 699, 733, 765, 839, 881, 984, 997, 1034, 1085, 1103, 1115, 1147, 1190, 1209, 1242, 1294, 1324, 1347, 1364, 1394, 1425, 1504, 1619, 1633, 1773, 1779, 1832, 3043, 3082, 3093, 3171, 3552, 3604, 3701, 3743
Zero-point energy: 96.1 kcal/mol
Entropy at 298.15 K (vibrations below 60 cm^-1 counted as 60): 440.8 J/(mol K)
Rotational constants (GHz): 1.769, 0.609, 0.497

20
NC(=O)[C@H]1C[C@@H](C(N)=O)OC1=O
C 2.4619 -0.7785 -0.2607
H 2.1072 -0.1054 -2.1650
N 2.5863 -0.7842 -1.6038
O -1.0960 1.9380 -1.2210
O 3.0856 -1.4938 0.4972
H 0.0165 -1.4733 0.3577
C -2.2748 -0.1894 0.6224
H -0.9235 1.1639 1.5346
H 1.9257 0.8060 1.0396
O 0.8751 1.0213 -0.7195
H 0.4051 -0.8342 1.9495
H 3.2797 -1.3831 -2.0128
N -3.2251 0.5864 0.0554
C 0.2331 -0.5628 0.9147
H -4.1305 0.1734 -0.0783
H -2.9422 1.3658 -0.5171
O -2.4785 -1.2880 1.0971
C -0.4442 1.2253 -0.5104
C 1.4275 0.1705 0.3079
C -0.8887 0.4423 0.7124